## Computed proton affinities (isolated molecules, 298.15 K, ±0.5 kcal/mol)

### NCc1cnc(O)cn1

ion formed,atom,proton affinity (kcal/mol)
NCc1cnc(O)c[nH+]1,N,223.9
[NH3+]Cc1cnc(O)cn1,N,222.6
NCc1c[nH+]c(O)cn1,N,214.1
NCc1cnc([OH2+])cn1,O,173.2

### CN=CCCO

ion formed,atom,proton affinity (kcal/mol)
C[NH+]=CCCO,N,227.6

### Nc1c[nH]c(C=O)n1

ion formed,atom,proton affinity (kcal/mol)
Nc1c[nH]c(C=O)[nH+]1,N,218.5
Nc1c[nH]c(C=[OH+])n1,O,210.1
[NH3+]c1c[nH]c(C=O)n1,N,206.2